# Binding of pairs of molecules, computed (isolated molecules, best geometry found, against the relaxed molecules far apart, machine-learned potential, ±0.1 kcal/mol)

pair: energy gained on contact (kcal/mol) | closest contact
- O=CC(=O)S with c1cnc[nH]1: 7.6 | H···N 1.95 Å
- C#CC(Cl)Cl with hydrogen cyanide (C#N): 3.2 | H···N 2.31 Å
- O=C(O)C1CC1 with acetonitrile (CC#N): 8.4 | H···N 1.97 Å
- CC(=O)CCS with hydrogen sulfide (S): 3.9 | S···H 2.71 Å
- CCCS with furan (c1ccoc1): 4.2 | H···O 2.62 Å
- C/C(Br)=C/C=O with acetylene (C#C): 3.8 | O···H 2.23 Å